Heats of reaction (computed, gas phase, 298.15 K, from a machine-learned potential, ±3 kJ/mol)

reaction,type,ΔH (kJ/mol),Gibbs energy of reaction (kJ/mol)
C=C(C=CSC)c1cccs1 + nitric acid (O[N+](=O)[O-]) ⇌ C=C(C=CSC)c1sccc1[N+](=O)[O-] + water (O),nitration of the aromatic ring with nitric acid,-114.8,-107.8
C=C(C=C[SiH3])COC + chlorine (ClCl) ⇌ C=C(C=C[SiH3])COCCl + hydrogen chloride (Cl),chlorination of a saturated carbon,-134.2,-130.9
C=C(C=C[Si](C)(C)C)CN + hydrogen bromide (Br) ⇌ C[Si](C)(C)C=CC(CN)CBr,addition of hydrogen bromide to the C=C bond,-56.0,-10.7
C=C(C=Cc1ccc(C)cc1)CCl + water (O) ⇌ C=C(CCl)CC(O)c1ccc(C)cc1,addition of water to the C=C bond,-20.4,27.8
C=C(C=Cc1ccc(C)cc1)CF + methane (C) ⇌ C=C(C)CF + C=Cc1ccc(C)cc1,exchange of groups with methane,33.6,21.9
C=C(C=Cc1ccc(C)cc1)c1ccc(N)cc1 + bromine (BrBr) ⇌ Cc1ccc(C=CC(Br)(CBr)c2ccc(N)cc2)cc1,addition of bromine to the C=C bond,-92.8,-42.5
C=C(C=Cc1ccc(C)cc1)c1ccccc1 + methane (C) ⇌ isopropenylbenzene (C=C(C)c1ccccc1) + C=Cc1ccc(C)cc1,exchange of groups with methane,36.5,25.0
C=C(C=Cc1ccc(Cl)cc1)C(C)(C)C + chlorine (ClCl) ⇌ C=C(C=Cc1ccc(Cl)c(Cl)c1)C(C)(C)C + hydrogen chloride (Cl),chlorination of the aromatic ring,-114.3,-111.1